## Enthalpies of isomers, computed (isolated molecules, 298.15 K, from a machine-learned potential, ±0.01 eV)

### C15H20BrN3OS

| isomer | relative enthalpy (eV) |
| --- | --- |
| CN(C(=O)[C@@H]1C[C@H]2SCC[C@@H]2CN1)c1ccc(Br)c(N)c1 | 0.117 |
| CN(C(=O)[C@@H]1C[C@@H]2SCC[C@H]2CN1)c1ccc(Br)c(N)c1 | 0.046 |
| CN(C(=O)[C@@H]1C[C@@H]2SCC[C@@H]2CN1)c1ccc(Br)c(N)c1 | 0.017 |
| CN(C(=O)[C@@H]1C[C@H]2SCC[C@H]2CN1)c1ccc(Br)c(N)c1 | 0.000 |

### C7H12BNO3

| isomer | relative enthalpy (eV) |
| --- | --- |
| CC(=O)N/C=C/[C@@H]1C[C@@H]1B(O)O | 0.059 |
| CC(=O)N/C=C/[C@@H]1C[C@H]1B(O)O | 0.043 |
| CC(=O)N/C=C\[C@@H]1C[C@H]1B(O)O | 0.002 |
| CC(=O)N/C=C\[C@@H]1C[C@@H]1B(O)O | 0.000 |

### C3H7NO3S

| isomer | relative enthalpy (eV) |
| --- | --- |
| C/[N+]([O-])=C\S(C)(=O)=O | 0.103 |
| C/[N+]([O-])=C/S(C)(=O)=O | 0.000 |